Computed tautomers (gas phase, 298.15 K, from a machine-learned potential, ±3 kJ/mol)

| tautomer A | tautomer B | ΔH (A to B) (kJ/mol) | ΔG (A to B) (kJ/mol) |
| --- | --- | --- | --- |
| COC(O)=COc1cccc(C)c1 | COC(=O)COc1cccc(C)c1 | -101.7 | -102.0 |
| CCC=C(O)c1cccc(Cc2ccccc2)c1 | CCCC(=O)c1cccc(Cc2ccccc2)c1 | -48.1 | -47.9 |